Electron affinities of radicals (calculated, isolated molecules, 298.15 K, machine-learned potential, ±0.5 kcal/mol)

radical	anion	electron affinity (kcal/mol)
[CH2]C(=O)NC(C)=NC	[CH2-]C(=O)NC(C)=NC	47.8
[CH2]S(=O)(=O)C(C)=NC	[CH2-]S(=O)(=O)C(C)=NC	57.8
CN=C(C)[S]	CN=C(C)[S-]	63.8
CN=C(C)[N]C(C)=O	CN=C(C)[N-]C(C)=O	67.6